Computed conformers of NN/C(=N/c1nnc[nH]1)[C@H]1SCc2ccccc2[C@@H]1C(F)(F)F (isolated molecules, atoms numbered as in the SMILES, hydrogens last, ±0.1 kcal/mol):

conformer,shape,ΔE (kcal/mol)
1,H24-N1-N2-C3 -28°; N1-N2-C3-N4 -7°; C3-N4-C5-N6 9°; N2-C3-C10-S11 -26°; C18-C19-C20-F21 -48°,0.00
2,H24-N1-N2-C3 85°; N1-N2-C3-N4 -7°; C3-N4-C5-N6 4°; N2-C3-C10-S11 -23°; C18-C19-C20-F21 -47°,0.02
3,H24-N1-N2-C3 85°; N1-N2-C3-N4 -7°; C3-N4-C5-N6 22°; N2-C3-C10-S11 -31°; C18-C19-C20-F21 -170°,0.03
4,H24-N1-N2-C3 84°; N1-N2-C3-N4 -11°; C3-N4-C5-N6 -28°; N2-C3-C10-S11 -64°; C18-C19-C20-F21 60°,2.13
5,H24-N1-N2-C3 -29°; N1-N2-C3-N4 -12°; C3-N4-C5-N6 -57°; N2-C3-C10-S11 120°; C18-C19-C20-F21 -63°,2.61